**Computed dissociation curves (gas phase, molecules kept rigid in the shapes that they have in contact, zero with the same shapes far apart, ±0.4 kJ/mol)**

COC[P@@H]CCl and dimethyl sulfide (CSC), H···S

distance (Å): interaction energy (kJ/mol)
2.34: -12.0
2.54: -20.3
2.74: -22.2
2.94: -21.0
3.14: -18.5
3.44: -14.3
3.74: -10.6
4.24: -6.1
4.74: -3.5
5.74: -1.2
6.74: -0.4
8.74: 0.0

N=C=NC[SiH3] and bromomethane (CBr), C···Br

3.44: -11.0
3.64: -16.3
3.84: -17.5
4.04: -16.7
4.24: -14.9
4.54: -12.0
4.84: -9.3
5.34: -6.0
5.84: -3.9
6.84: -1.9
7.84: -1.0
9.84: -0.4

N/C=C/C=C/Br and fluoromethane (CF), N···C

2.91: -8.1
3.11: -16.7
3.31: -18.6
3.51: -17.6
3.71: -15.6
4.01: -12.2
4.31: -9.4
4.81: -6.0
5.31: -4.0
6.31: -2.0
7.31: -1.2
9.31: -0.5

C=C[C@@H](O)S and ethylene oxide (C1CO1), H···O

1.43: -10.8
1.63: -33.3
1.83: -38.1
2.03: -35.6
2.23: -30.7
2.53: -23.0
2.83: -16.7
3.33: -9.8
3.83: -5.9
4.83: -2.5
5.83: -1.2
7.83: -0.4